Computed vibrations (isolated molecules, harmonic)

N#CCC(=O)CO, C4H5NO2

Frequencies (harmonic, cm-1): 34, 126, 132, 279, 338, 364, 379, 466, 509, 644, 816, 824, 976, 1032, 1124, 1189, 1225, 1275, 1307, 1323, 1445, 1462, 1485, 1782, 2303, 3010, 3040, 3069, 3130, 3742
Zero-point energy: 2.407 eV
Entropy at 298.15 K (vibrations below 60 cm^-1 counted as 60): 357.0 J/(mol K)
Rotational constants (GHz): 4.963, 1.742, 1.321

N#CCC(=O)Cc1ccc(Cl)cc1, C10H8ClNO

Frequencies (harmonic, cm-1): 28, 51, 59, 63, 128, 152, 241, 305, 341, 350, 373, 403, 416, 483, 495, 530, 593, 642, 671, 733, 772, 833, 844, 848, 943, 955, 973, 979, 988, 1037, 1117, 1121, 1144, 1200, 1202, 1221, 1262, 1301, 1306, 1319, 1343, 1441, 1449, 1478, 1531, 1621, 1645, 1783, 2299, 3063, 3065, 3130, 3138, 3178, 3188, 3214, 3215
Zero-point energy: 4.228 eV
Entropy at 298.15 K (vibrations below 60 cm^-1 counted as 60): 463.5 J/(mol K)
Rotational constants (GHz): 1.366, 0.371, 0.321

N#CCC(=O)Cc1ccc(N)cc1, C10H10N2O

Frequencies (harmonic, cm-1): 30, 52, 62, 69, 132, 169, 275, 289, 324, 351, 383, 403, 417, 433, 488, 517, 546, 601, 625, 651, 724, 763, 804, 834, 842, 856, 938, 951, 966, 976, 978, 1034, 1091, 1139, 1149, 1201, 1203, 1225, 1264, 1300, 1309, 1312, 1344, 1362, 1450, 1473, 1476, 1559, 1632, 1658, 1675, 1780, 2298, 3060, 3064, 3125, 3138, 3167, 3173, 3183, 3190, 3570, 3674
Zero-point energy: 4.943 eV
Entropy at 298.15 K (vibrations below 60 cm^-1 counted as 60): 461.5 J/(mol K)
Rotational constants (GHz): 1.402, 0.506, 0.416